Conformers (calculated, isolated molecules, atoms numbered as in the SMILES, hydrogens last, from a machine-learned potential, ±0.4 kJ/mol)

**NC(=O)C=C=CCc1ccc(Cl)cc1**

conformer	shape	ΔE (kJ/mol)
1	H15-N1-C2-O3 168°; N1-C2-C4-C5 2°; C5-C6-C7-C8 108°; C6-C7-C8-C9 -80°	0.0
2	H15-N1-C2-O3 9°; N1-C2-C4-C5 -18°; C5-C6-C7-C8 -23°; C6-C7-C8-C9 83°	1.9
3	H15-N1-C2-O3 -8°; N1-C2-C4-C5 -2°; C5-C6-C7-C8 117°; C6-C7-C8-C9 105°	3.5
4	H15-N1-C2-O3 -172°; N1-C2-C4-C5 179°; C5-C6-C7-C8 -4°; C6-C7-C8-C9 116°	3.9

**NC(=O)C=C=CCc1cccs1**

conformer	shape	ΔE (kJ/mol)
1	H13-N1-C2-O3 -171°; N1-C2-C4-C5 -6°; C5-C6-C7-C8 -107°; C6-C7-C8-C9 89°	0.0
2	H13-N1-C2-O3 -8°; N1-C2-C4-C5 -1°; C5-C6-C7-C8 119°; C6-C7-C8-C9 122°	2.1
3	H13-N1-C2-O3 -169°; N1-C2-C4-C5 1°; C5-C6-C7-C8 116°; C6-C7-C8-C9 -87°	4.0

**NC(=O)CC=C=C[SiH3]**

conformer	shape	ΔE (kJ/mol)
1	H9-N1-C2-O3 -180°; N1-C2-C4-C5 -30°; C2-C4-C5-C6 108°	0.0
2	H9-N1-C2-O3 173°; N1-C2-C4-C5 125°; C2-C4-C5-C6 -128°	5.3
3	H9-N1-C2-O3 166°; N1-C2-C4-C5 49°; C2-C4-C5-C6 26°	6.5